Computed conformers (isolated molecules, atoms numbered as in the SMILES, hydrogens last, ±0.4 kJ/mol)

**O=C(/C=C(\O)Cl)Cc1ccc([N+](=O)[O-])cc1**

| conformer | shape | ΔE (kJ/mol) |
| --- | --- | --- |
| 1 | O1-C2-C3-C4 0°; C3-C4-O5-H18 0°; O1-C2-C7-C8 102°; C2-C7-C8-C9 -67°; C10-C11-N12-O13 179°; hydrogen bond O5-H···O1 1.60 Å | 0.00 |
| 2 | O1-C2-C3-C4 0°; C3-C4-O5-H18 0°; O1-C2-C7-C8 0°; C2-C7-C8-C9 89°; C10-C11-N12-O13 180°; hydrogen bond O5-H···O1 1.61 Å | 2.57 |

**O=C(/C=C(/O)F)CC(F)F**

| conformer | shape | ΔE (kJ/mol) |
| --- | --- | --- |
| 1 | O1-C2-C3-C4 -176°; C3-C4-O5-H12 -179°; O1-C2-C7-C8 -10°; C2-C7-C8-F9 -74° | 0.00 |
| 2 | O1-C2-C3-C4 -173°; C3-C4-O5-H12 -178°; O1-C2-C7-C8 76°; C2-C7-C8-F9 -177° | 2.50 |
| 3 | O1-C2-C3-C4 1°; C3-C4-O5-H12 180°; O1-C2-C7-C8 47°; C2-C7-C8-F9 -173° | 2.72 |
| 4 | O1-C2-C3-C4 -172°; C3-C4-O5-H12 0°; O1-C2-C7-C8 -110°; C2-C7-C8-F9 60° | 6.33 |
| 5 | O1-C2-C3-C4 -1°; C3-C4-O5-H12 180°; O1-C2-C7-C8 114°; C2-C7-C8-F9 71° | 9.50 |

**O=C(/C=C(\O)F)CC(F)F**

| conformer | shape | ΔE (kJ/mol) |
| --- | --- | --- |
| 1 | O1-C2-C3-C4 0°; C3-C4-O5-H12 0°; O1-C2-C7-C8 -49°; C2-C7-C8-F9 -68°; hydrogen bond O5-H···O1 1.54 Å | 0.00 |
| 2 | O1-C2-C3-C4 0°; C3-C4-O5-H12 0°; O1-C2-C7-C8 111°; C2-C7-C8-F9 -51°; hydrogen bond O5-H···O1 1.56 Å | 6.72 |
| 3 | O1-C2-C3-C4 0°; C3-C4-O5-H12 0°; O1-C2-C7-C8 -143°; C2-C7-C8-F9 -71°; hydrogen bond O5-H···O1 1.54 Å | 7.58 |